Proton affinities (computed, gas phase, 298.15 K, machine-learned potential, ±2 kJ/mol)

COC(C)F

| ion formed | atom | proton affinity (kJ/mol) |
| --- | --- | --- |
| C[OH+]C(C)F | O | 769 |

O=CCNc1cccc(C2CC2)c1

| ion formed | atom | proton affinity (kJ/mol) |
| --- | --- | --- |
| O=CC[NH2+]c1cccc(C2CC2)c1 | N | 910 |